**Bond dissociation enthalpy by substituent, calculated (gas phase, 298.15 K, ±0.5 kcal/mol)**

substituent	molecule	product	bond dissociation enthalpy (kcal/mol)
methylthio	CSC1CCNCC1	CSC1[CH]CNCC1 + [H]	99.7
ethyl	CCC1CCNCC1	CCC1[CH]CNCC1 + [H]	100.2
cyclopropyl	C1CC(C2CC2)CCN1	[CH]1CNCCC1C1CC1 + [H]	100.4
ethynyl	C#CC1CCNCC1	C#CC1[CH]CNCC1 + [H]	100.8
cyano	N#CC1CCNCC1	N#CC1[CH]CNCC1 + [H]	101.7

substituent	molecule	product	bond dissociation enthalpy (kcal/mol)
dimethoxyphosphoryl	COP(=O)(CCCC(C)C)OC	[CH2]CP(=O)(OC)OC + [CH2]C(C)C	88.4
benzyl	CC(C)CCCCc1ccccc1	[CH2]C(C)C + [CH2]CCc1ccccc1	88.8
methoxymethyl	COCCCCC(C)C	[CH2]CCOC + [CH2]C(C)C	88.9
carbamoyl	CC(C)CCCC(N)=O	[CH2]C(C)C + [CH2]CC(N)=O	89.1
acetamido	CC(=O)NCCCC(C)C	[CH2]CNC(C)=O + [CH2]C(C)C	89.8

substituent	molecule	product	bond dissociation enthalpy (kcal/mol)
amino	NCNS(=O)(=O)c1cccc(O)c1	NCN[S](=O)=O + Oc1c[c]ccc1	83.5
trifluoromethyl	O=S(=O)(NCC(F)(F)F)c1cccc(O)c1	O=[S](=O)NCC(F)(F)F + Oc1c[c]ccc1	85.2
ethynyl	C#CCNS(=O)(=O)c1cccc(O)c1	C#CCN[S](=O)=O + Oc1c[c]ccc1	85.5
bromo	O=S(=O)(NCBr)c1cccc(O)c1	O=[S](=O)NCBr + Oc1c[c]ccc1	86.1
acetoxy	CC(=O)OCNS(=O)(=O)c1cccc(O)c1	CC(=O)OCN[S](=O)=O + Oc1c[c]ccc1	87.3